Calculated reaction enthalpies from bond strengths (isolated molecules, 298.15 K, bond dissociation enthalpies in kcal/mol, machine-learned potential, ±0.6 kcal/mol):

C#CC=CSCC=C + methane, C → C#CC=CSCC + ethylene, C=C; broken C-C in C#CC=CSCC=C 94.2, C-H in methane, C 104.7; formed C-C in C#CC=CSCC 82.9, C-H in ethylene, C=C 110.5; ΔH 198.9 - 193.4 = 5.5 kcal/mol

C#CCC=CSC(C=C)c1ccc(C)cc1 + hydrogen, [H][H] → C=CSC(C=C)c1ccc(C)cc1 + propyne, C#CC; broken C-C in C#CCC=CSC(C=C)c1ccc(C)cc1 90.0, H-H in hydrogen, [H][H] 104.1; formed C-H in C=CSC(C=C)c1ccc(C)cc1 111.2, C-H in propyne, C#CC 91.5; ΔH 194.1 - 202.7 = -8.6 kcal/mol

C#CCC=CSC(C=C)c1ccc(F)cc1 + methane, C → C#CCC=CSC + C=CCc1ccc(F)cc1; broken S-C in C#CCC=CSC(C=C)c1ccc(F)cc1 45.3, C-H in methane, C 104.7; formed S-C in C#CCC=CSC 66.6, C-H in C=CCc1ccc(F)cc1 78.4; ΔH 150.0 - 145.0 = 5.0 kcal/mol